**Calculated enthalpies of isomers (gas phase, 298.15 K)**

C5H5F3O2S (±0.2 kcal/mol):

{"isomer": "O=C1O[C@@H](S)C[C@@H]1C(F)(F)F", "delta_h_relative_to_the_lowest_isomer_listed_kcal_per_mol": 0.0}
{"isomer": "O=C1O[C@@H](S)C[C@H]1C(F)(F)F", "delta_h_relative_to_the_lowest_isomer_listed_kcal_per_mol": 0.9}

C7H13NO2 (±0.2 kcal/mol):

{"isomer": "C/C=C\\N(C)CC(=O)OC", "delta_h_relative_to_the_lowest_isomer_listed_kcal_per_mol": 2.8}
{"isomer": "C/C=C/N(C)CC(=O)OC", "delta_h_relative_to_the_lowest_isomer_listed_kcal_per_mol": 0.0}

C9H18SSi (±0.2 kcal/mol):

{"isomer": "CS/C(=C\\[Si](C)(C)C)C1CC1", "delta_h_relative_to_the_lowest_isomer_listed_kcal_per_mol": 0.4}
{"isomer": "CS/C(=C/[Si](C)(C)C)C1CC1", "delta_h_relative_to_the_lowest_isomer_listed_kcal_per_mol": 0.0}

C11H17BF3NO6 (±0.3 kcal/mol):

{"isomer": "O=C[C@@]12CNCO[C@@]1(OC(F)(F)F)CC[C@H]2[C@@H](CO)B(O)O", "delta_h_relative_to_the_lowest_isomer_listed_kcal_per_mol": 4.2}
{"isomer": "O=C[C@@]12CNCO[C@@]1(OC(F)(F)F)CC[C@H]2[C@H](CO)B(O)O", "delta_h_relative_to_the_lowest_isomer_listed_kcal_per_mol": 1.8}
{"isomer": "O=C[C@@]12CNCO[C@]1(OC(F)(F)F)CC[C@@H]2[C@@H](CO)B(O)O", "delta_h_relative_to_the_lowest_isomer_listed_kcal_per_mol": 0.0}
{"isomer": "O=C[C@@]12CNCO[C@@]1(OC(F)(F)F)CC[C@@H]2[C@H](CO)B(O)O", "delta_h_relative_to_the_lowest_isomer_listed_kcal_per_mol": 6.0}

C7H10ClF3O (±0.5 kcal/mol):

{"isomer": "CC(=O)C[C@@H](Cl)CCC(F)(F)F", "delta_h_relative_to_the_lowest_isomer_listed_kcal_per_mol": 3.7}
{"isomer": "FC(F)(F)O[C@H]1CC[C@H](Cl)CC1", "delta_h_relative_to_the_lowest_isomer_listed_kcal_per_mol": 0.0}

C6H10O5S (±0.2 kcal/mol):

{"isomer": "CS(=O)(=O)[C@@H](C[C@H]1CO1)C(=O)O", "delta_h_relative_to_the_lowest_isomer_listed_kcal_per_mol": 0.0}
{"isomer": "CS(=O)(=O)[C@@H](C[C@@H]1CO1)C(=O)O", "delta_h_relative_to_the_lowest_isomer_listed_kcal_per_mol": 0.1}